## Electron affinities of radicals, calculated (gas phase, 298.15 K, ±0.6 kcal/mol)

| radical | anion | electron affinity (kcal/mol) |
| --- | --- | --- |
| CC(C)c1c(C#N)cc([NH])c(CF)c1O | CC(C)c1c(C#N)cc([NH-])c(CF)c1O | 57.2 |
| CC(C)c1c(C#N)cc(N)c(CF)c1[O] | CC(C)c1c(C#N)cc(N)c(CF)c1[O-] | 70.1 |
| CC(C)C1=C[N]C(S(=O)(=O)Nc2ccsc2)=N1 | CC(C)c1c[n-]c(S(=O)(=O)Nc2ccsc2)n1 | 82.0 |
| CC(C)c1c[nH]c(S(=O)(=O)[N]c2ccsc2)n1 | CC(C)c1c[nH]c(S(=O)(=O)[N-]c2ccsc2)n1 | 72.8 |